Reaction energies (calculated, isolated molecules, 298.15 K, from a machine-learned potential, ±4 kJ/mol)

reaction: type; reaction enthalpy (kJ/mol); Gibbs energy of reaction (kJ/mol); log10 K
- CC(=O)c1cncc(Cc2ccccc2)c1 + ClCl ⇌ CC(=O)c1cncc(Cc2ccccc2)c1Cl + Cl: chlorination of the aromatic ring; -107; -103; 18.0
- CC(=O)c1cncc(Cc2ccccc2)c1 + ClCl ⇌ O=C(CCl)c1cncc(Cc2ccccc2)c1 + Cl: chlorination of a saturated carbon; -100; -96; 16.9
- CC(=O)c1cncc(S(C)(=O)=O)c1 + C#N ⇌ CC(O)(C#N)c1cncc(S(C)(=O)=O)c1: addition of hydrogen cyanide to the carbonyl group; -31; 17; -3.1
- CC(=O)c1cncc(S(C)(=O)=O)c1 + ClCl ⇌ CC(=O)c1cnc(Cl)c(S(C)(=O)=O)c1 + Cl: chlorination of the aromatic ring; -116; -113; 19.8
- CC(=O)c1cncc([N+](=O)[O-])c1 + CO ⇌ COC(C)(O)c1cncc([N+](=O)[O-])c1: addition of methanol to the carbonyl group; -37; 18; -3.2
- CC(=O)c1cncc([N+](=O)[O-])c1 + CN ⇌ CN=C(C)c1cncc([N+](=O)[O-])c1 + O: imine formation with methylamine; -7; -2; 0.4
- CC(C)(C)c1cncc(-c2ccccc2)c1 + ClCl ⇌ CC(C)(CCl)c1cncc(-c2ccccc2)c1 + Cl: chlorination of a saturated carbon; -119; -115; 20.2
- CC(C)(C)c1cncc(-c2ccccc2)c1 + O[N+](=O)[O-] ⇌ CC(C)(C)c1cnc([N+](=O)[O-])c(-c2ccccc2)c1 + O: nitration of the aromatic ring with nitric acid; -111; -106; 18.7
- CC(C)(C)c1cncc(Br)c1 + ClCl ⇌ CC(C)(C)c1cnc(Cl)c(Br)c1 + Cl: chlorination of the aromatic ring; -121; -118; 20.7
- CC(C)(C)c1cncc(Br)c1 + O[N+](=O)[O-] ⇌ CC(C)(C)c1cc(Br)cnc1[N+](=O)[O-] + O: nitration of the aromatic ring with nitric acid; -98; -92; 16.2
- CC(C)(C)c1cncc(C(C)(C)C)c1 + O[N+](=O)[O-] ⇌ CC(C)(C)c1cnc([N+](=O)[O-])c(C(C)(C)C)c1 + O: nitration of the aromatic ring with nitric acid; -106; -100; 17.5
- CC(C)(C)c1cncc(C(C)(C)C)c1 + ClCl ⇌ CC(C)(C)c1cncc(C(C)(C)C)c1Cl + Cl: chlorination of the aromatic ring; -87; -81; 14.2
- CC(C)(C)c1cncc(C(F)(F)F)c1 + O[N+](=O)[O-] ⇌ CC(C)(C)c1cnc([N+](=O)[O-])c(C(F)(F)F)c1 + O: nitration of the aromatic ring with nitric acid; -95; -89; 15.6
- CC(C)(C)c1cncc(C(F)(F)F)c1 + ClCl ⇌ CC(C)(C)c1cc(C(F)(F)F)cnc1Cl + Cl: chlorination of the aromatic ring; -113; -110; 19.3
- CC(C)(C)c1cncc(C(N)=O)c1 + O[N+](=O)[O-] ⇌ CC(C)(C)c1cncc(C(N)=O)c1[N+](=O)[O-] + O: nitration of the aromatic ring with nitric acid; -81; -73; 12.8
- CC(C)(C)c1cncc(C(N)=O)c1 + O ⇌ CC(C)(C)c1cncc(C(=O)O)c1 + N: hydrolysis of the C(=O)-N bond; 1; 2; -0.4
- CC(C)(C)c1cncc(C2CC2)c1 + O[N+](=O)[O-] ⇌ CC(C)(C)c1cnc([N+](=O)[O-])c(C2CC2)c1 + O: nitration of the aromatic ring with nitric acid; -117; -112; 19.6
- CC(C)(C)c1cncc(C2CC2)c1 + ClCl ⇌ CC(C)(C)c1cncc(C2CC2)c1Cl + Cl: chlorination of the aromatic ring; -107; -103; 18.0
- CC(C)(C)c1cncc(C=O)c1 + ClCl ⇌ CC(C)(C)c1cncc(C=O)c1Cl + Cl: chlorination of the aromatic ring; -95; -93; 16.3
- CC(C)(C)c1cncc(C=O)c1 + NO ⇌ CC(C)(C)c1cncc(C=NO)c1 + O: oxime formation; -54; -48; 8.5
- CC(C)(C)c1cncc(CN)c1 + ClCl ⇌ CC(C)(CCl)c1cncc(CN)c1 + Cl: chlorination of a saturated carbon; -119; -116; 20.3
- CC(C)(C)c1cncc(CN)c1 + O[N+](=O)[O-] ⇌ CC(C)(C)c1cc(CN)cnc1[N+](=O)[O-] + O: nitration of the aromatic ring with nitric acid; -105; -99; 17.3
- CC(C)(C)c1cncc(CO)c1 + O[N+](=O)[O-] ⇌ CC(C)(C)c1cncc(CO)c1[N+](=O)[O-] + O: nitration of the aromatic ring with nitric acid; -98; -88; 15.5
- CC(C)(C)c1cncc(CO)c1 + O[N+](=O)[O-] ⇌ CC(C)(C)c1cnc([N+](=O)[O-])c(CO)c1 + O: nitration of the aromatic ring with nitric acid; -125; -116; 20.3